Calculated positions (Å), relaxed positions (Å), forces (eV/Å, ±0.009) and work on the way back, half of force times distance (eV), distorted molecules. Atoms in the order of the SMILES, hydrogens last

C[Si](C)(C)/C(=C\CN)C1CC1

atom x y z x0 y0 z0 Fx Fy Fz work
C1 1.79 1.75 0.64 1.79 1.75 0.64 0.03 -0.02 -0.02 0.00
Si2 1.14 0.35 -0.42 1.14 0.35 -0.42 -0.07 -0.03 -0.02 0.00
C3 1.23 0.90 -2.21 1.23 0.90 -2.21 0.00 0.02 0.01 0.00
C4 2.21 -1.17 -0.23 2.21 -1.17 -0.23 0.03 0.02 -0.01 0.00
C5 -0.66 -0.03 -0.01 -0.66 -0.03 -0.01 -0.03 0.00 -0.07 0.00
C6 -1.11 -0.34 1.22 -1.11 -0.34 1.22 0.31 -0.96 -1.24 0.00
C7 -0.28 -0.46 2.45 -0.28 -0.46 2.45 0.13 -1.05 -2.97 0.00
N8 -0.88 0.55 3.18 -0.72 0.52 3.44 1.66 -1.09 8.57 1.26
C9 -1.62 0.01 -1.17 -1.62 0.01 -1.17 -0.01 0.08 -0.01 0.00
C10 -2.90 -0.76 -1.18 -2.90 -0.76 -1.18 -0.01 0.00 0.01 0.00
C11 -1.75 -1.20 -2.06 -1.75 -1.20 -2.06 0.00 0.01 0.04 0.00
H12 1.75 1.52 1.71 1.75 1.52 1.71 0.01 0.00 0.02 0.00
H13 2.82 1.97 0.38 2.82 1.97 0.38 -0.01 0.00 0.00 0.00
H14 1.20 2.66 0.47 1.20 2.66 0.47 -0.02 0.02 0.00 0.00
H15 2.26 1.14 -2.47 2.26 1.14 -2.47 0.00 0.00 0.00 0.00
H16 0.62 1.79 -2.38 0.62 1.79 -2.38 0.02 -0.01 0.00 0.00
H17 0.88 0.12 -2.88 0.88 0.12 -2.88 -0.01 0.00 0.00 0.00
H18 1.83 -1.99 -0.84 1.83 -1.99 -0.84 0.00 0.00 0.00 0.00
H19 3.23 -0.96 -0.55 3.23 -0.96 -0.55 0.00 -0.01 0.01 0.00
H20 2.25 -1.52 0.80 2.25 -1.52 0.80 0.00 -0.01 0.02 0.00
H21 -2.17 -0.50 1.38 -2.17 -0.50 1.38 0.07 -0.02 0.05 0.00
H22 0.79 -0.39 2.21 0.79 -0.39 2.21 0.03 0.16 0.20 0.00
H23 -0.43 -1.45 2.89 -0.43 -1.45 2.89 -0.11 0.23 0.25 0.00
H24 -0.56 1.46 3.09 -0.56 1.46 3.09 0.88 2.17 -1.52 0.00
H25 -0.20 0.43 4.30 -0.20 0.43 4.30 -2.88 0.47 -3.23 0.00
H26 -1.64 0.96 -1.70 -1.64 0.96 -1.70 -0.02 0.01 -0.03 0.00
H27 -3.13 -1.38 -0.33 -3.13 -1.38 -0.33 0.01 0.00 -0.01 0.00
H28 -3.76 -0.31 -1.66 -3.76 -0.31 -1.66 0.01 -0.01 0.00 0.00
H29 -1.83 -1.04 -3.12 -1.83 -1.04 -3.12 0.00 0.00 -0.02 0.00
H30 -1.22 -2.08 -1.75 -1.22 -2.08 -1.75 0.00 0.00 0.00 0.00

Sum of the work: 1.26 eV. Energy above the relaxed shape: 1.68 eV

C/N=C(/CN)CC(C)=O

atom x y z x0 y0 z0 Fx Fy Fz work
C1 1.93 0.73 1.84 2.00 0.74 1.80 1.65 0.58 -2.08 0.10
N2 1.15 -0.49 1.67 1.21 -0.48 1.69 0.67 -0.18 0.68 0.03
C3 0.11 -0.48 0.94 0.15 -0.45 0.99 1.90 2.70 0.23 0.08
C4 -0.65 -1.66 0.78 -0.65 -1.72 0.84 -2.44 -4.75 4.74 0.28
N5 -1.09 -1.97 -0.50 -0.95 -1.94 -0.57 8.15 5.75 -3.41 0.78
C6 -0.39 0.68 0.20 -0.40 0.73 0.23 0.48 1.49 -0.85 0.02
C7 0.07 0.67 -1.31 0.08 0.74 -1.22 4.36 0.22 3.56 0.19
C8 -0.89 1.33 -2.16 -0.89 1.29 -2.23 0.28 -2.41 -4.40 0.20
O9 1.30 0.39 -1.54 1.19 0.35 -1.51 -4.40 0.54 -0.09 0.23
H10 1.44 1.53 2.41 1.46 1.51 2.36 -0.17 -0.15 -0.33 0.01
H11 2.92 0.56 2.32 2.91 0.52 2.34 -0.79 -0.53 0.25 0.02
H12 2.32 1.10 0.80 2.26 1.14 0.82 -1.20 -0.26 1.69 0.05
H13 -1.60 -1.58 1.43 -1.60 -1.59 1.36 1.24 0.21 -0.69 0.02
H14 -0.07 -2.51 1.33 -0.10 -2.52 1.33 -0.76 1.23 -0.88 0.01
H15 -0.07 -2.16 -1.02 -0.10 -2.19 -1.07 -3.57 0.48 0.97 0.02
H16 -1.58 -2.71 -0.65 -1.59 -2.72 -0.68 -4.03 -5.99 -0.49 0.06
H17 -1.46 0.72 0.28 -1.49 0.71 0.24 -0.61 -0.16 -0.33 0.02
H18 -0.06 1.67 0.66 -0.08 1.67 0.68 0.03 -1.07 -0.67 -0.01
H19 -1.71 0.60 -2.33 -1.73 0.59 -2.30 0.08 0.42 0.46 0.00
H20 -0.43 1.38 -3.18 -0.40 1.39 -3.20 -0.48 0.57 0.86 -0.01
H21 -1.29 2.24 -1.84 -1.28 2.25 -1.90 -0.36 1.32 0.76 -0.02

Sum of the work: 2.08 eV. Energy above the relaxed shape: 2.12 eV

O=C[C@@H]1N[C@H]1[N+](=O)[O-]

atom x y z x0 y0 z0 Fx Fy Fz work
O1 -0.42 -1.82 2.22 -0.29 -1.91 2.23 2.10 -1.99 -1.14 0.22
C2 0.28 -1.73 1.19 0.32 -1.50 1.27 -5.31 5.34 2.50 0.61
C3 -0.44 -0.59 0.34 -0.30 -0.63 0.24 7.18 -2.11 -3.75 0.73
N4 0.19 -0.69 -1.16 0.37 -0.63 -1.07 13.54 -2.71 16.03 1.86
C5 0.45 0.58 -0.21 0.47 0.54 -0.26 -8.13 -7.13 -2.90 0.13
N6 -0.37 1.69 -0.53 -0.35 1.71 -0.62 -3.90 -3.59 -5.68 0.18
O7 -0.03 2.67 -0.07 -0.01 2.78 -0.16 1.03 5.58 2.49 0.21
O8 -1.31 1.54 -1.44 -1.31 1.52 -1.36 2.19 0.35 2.76 0.11
H9 1.33 -1.84 1.12 1.38 -1.75 1.09 1.22 -1.13 -0.40 -0.01
H10 -1.46 -0.59 0.28 -1.38 -0.51 0.28 -2.75 0.54 0.49 -0.09
H11 -0.37 -0.47 -1.69 -0.32 -0.47 -1.79 -13.29 5.48 -12.37 0.29
H12 1.31 0.90 0.02 1.43 0.85 0.13 6.12 1.37 1.98 0.44

Sum of the work: 4.67 eV. Energy above the relaxed shape: 4.33 eV